Distorted molecules: calculated positions (Å) and forces (eV/Å, ±0.009); atoms in the order of the SMILES, hydrogens last

## C=C[C@H](CC#N)OC/C=C/c1ccccc1

Energy above the relaxed shape: 7.667 eV

31
positions, forces
C 2.119 3.454 0.141 -1.840 10.582 0.803
C 2.706 2.531 -0.397 7.062 -9.946 -2.090
C 2.339 0.976 -0.143 -0.732 4.696 -0.473
C 3.251 0.192 0.704 -1.863 0.995 1.458
C 2.559 -1.109 0.812 0.026 -6.209 2.167
N 2.260 -2.278 1.044 1.078 6.120 -1.367
O 2.369 0.363 -1.326 -3.179 -1.467 -4.384
C 0.901 0.463 -2.044 2.937 -0.842 -1.722
C 0.013 -0.541 -1.408 -3.131 11.327 0.124
C -1.106 0.062 -0.863 1.847 -5.094 0.457
C -2.015 -0.796 -0.087 -4.878 3.605 -1.197
C -3.448 -0.255 -0.005 4.920 -14.103 6.623
C -4.336 -1.286 0.806 0.986 8.027 -4.509
C -3.949 -2.330 1.430 6.527 -4.776 1.721
C -2.556 -2.806 1.392 -3.333 10.163 -7.464
C -1.696 -1.998 0.471 1.148 -3.779 4.437
H 2.472 4.657 -0.069 -0.872 -3.443 0.837
H 1.127 3.397 0.445 -1.522 -0.266 1.144
H 3.767 2.376 -0.798 -1.429 1.615 0.092
H 1.395 1.117 0.276 -2.111 -0.706 0.908
H 3.365 0.784 1.645 0.468 -1.196 -0.499
H 4.045 0.157 0.028 2.218 -0.679 -0.112
H 0.622 1.547 -1.941 0.022 -1.296 -0.020
H 1.026 0.190 -3.193 0.467 0.776 2.415
H 0.160 -1.453 -1.296 1.772 -7.891 0.640
H -1.364 1.045 -0.988 -0.304 2.239 -0.292
H -3.745 0.515 -0.409 -3.081 7.665 -3.892
H -5.263 -0.897 1.037 -2.113 0.565 0.095
H -4.428 -2.849 2.163 -2.416 -1.035 1.494
H -2.220 -3.576 1.802 2.719 -6.373 3.633
H -0.609 -2.325 0.639 -1.391 0.725 -1.029

Bond to hydrogen, length, relaxed length, force on H away from its neighbour:
C1–H17 1.271 1.080 -3.639
C1–H18 1.039 1.083 1.802
C2–H19 1.145 1.084 -1.575
C3–H20 1.042 1.094 2.181
C4–H21 1.118 1.090 -1.006
C4–H22 1.043 1.089 1.783
C8–H23 1.124 1.095 -1.257
C8–H24 1.188 1.089 -2.466
C9–H25 0.931 1.083 8.091
C10–H26 1.024 1.086 2.262
C12–H27 0.919 1.083 9.130
C13–H28 1.032 1.081 2.133
C14–H29 1.018 1.080 2.741
C15–H30 0.935 1.080 7.820
C16–H31 1.147 1.082 -1.675

## O=C(O)/C=C/C(=O)CCO

Energy above the relaxed shape: 9.675 eV

18
positions, forces
O 3.569 0.704 -0.901 5.215 1.055 4.750
C 2.817 0.550 -1.734 -9.093 -0.581 6.021
O 2.858 0.458 -2.901 6.622 -0.008 -12.668
C 1.211 0.322 -1.447 5.670 2.108 -14.668
C 0.853 0.139 -0.362 -3.673 -2.843 19.219
C -0.604 -0.165 0.024 9.396 3.017 10.400
O -1.397 -0.209 -0.717 -10.578 -1.676 -11.031
C -1.110 -0.008 1.524 14.691 -3.424 -1.389
C -2.377 -0.189 1.594 -12.297 -3.356 8.993
O -3.103 -1.522 1.384 3.584 3.031 -5.749
H 3.969 0.593 -3.207 -4.256 -0.571 1.018
H 0.487 0.184 -2.309 1.146 0.373 0.854
H 1.569 0.203 0.746 -1.691 -0.095 -3.689
H -0.497 0.704 2.007 -0.508 1.990 0.397
H -0.164 -0.837 2.083 -3.177 1.049 -1.164
H -2.859 -0.180 2.933 1.837 0.698 -3.292
H -2.996 0.565 1.251 -1.038 1.427 -1.300
H -2.819 -1.337 0.322 -1.852 -2.193 3.298

Bond to hydrogen, length, relaxed length, force on H away from its neighbour:
O3–H11 1.160 0.966 -4.410
C4–H12 1.134 1.081 -1.426
C5–H13 1.321 1.083 -4.016
C8–H14 1.056 1.094 1.228
C8–H15 1.376 1.094 -3.288
C9–H16 1.423 1.087 -3.715
C9–H17 1.034 1.093 2.093
O10–H18 1.115 0.961 -3.978

## Cc1cccc(C(N)=O)c1

Energy above the relaxed shape: 4.527 eV

19
positions, forces
C -1.574 -0.667 2.391 0.561 2.460 -1.298
C -0.732 -0.631 1.091 -2.903 2.664 4.734
C -0.671 -1.737 0.466 3.393 -0.973 -6.220
C 0.104 -1.691 -0.804 -8.902 -18.217 5.625
C 0.709 -0.823 -1.247 10.323 19.309 -6.281
C 0.609 0.550 -0.469 -0.163 -1.950 -2.536
C 1.134 1.871 -0.948 -0.044 1.229 4.934
N 1.432 2.012 -2.241 -2.766 -6.306 3.125
O 1.275 2.758 -0.006 0.016 -2.277 -4.175
C -0.180 0.575 0.614 0.897 -1.426 -0.455
H -0.958 -0.962 3.192 0.785 0.030 1.176
H -2.386 -1.345 2.381 -0.801 -0.684 -0.481
H -1.969 0.364 2.525 0.193 -0.754 0.421
H -0.969 -2.679 0.658 -1.514 -2.541 1.391
H 0.212 -2.768 -1.344 -0.514 2.299 1.209
H 1.388 -0.574 -2.130 -1.074 -1.696 0.958
H 1.785 2.776 -2.480 3.629 8.077 -2.684
H 1.077 1.421 -2.931 -0.501 -0.984 -0.755
H -0.178 1.470 1.121 -0.614 1.737 1.312

Bond to hydrogen, length, relaxed length, force on H away from its neighbour:
C1–H11 1.053 1.090 1.346
C1–H12 1.058 1.089 1.058
C1–H13 1.112 1.087 -0.717
C3–H14 1.006 1.083 3.092
C4–H15 1.210 1.082 -2.633
C5–H16 1.141 1.081 -1.750
N8–H17 0.875 1.004 9.251
N8–H18 0.975 1.002 1.313
C10–H19 1.029 1.083 2.157

## O=C(CCCO)C(=O)CB(O)O

Energy above the relaxed shape: 11.849 eV

23
positions, forces
O 0.470 -1.236 -0.843 2.225 -15.098 -0.966
C 0.339 -0.165 -0.801 -4.938 16.370 1.221
C -0.720 0.646 -1.696 0.985 -6.000 -3.166
C -2.369 0.410 -1.599 9.594 3.931 11.349
C -2.629 0.901 0.031 12.547 -0.001 -4.107
O -2.046 0.170 1.010 1.587 -2.778 1.196
C 0.938 0.722 0.406 -0.534 -4.673 -1.089
O 1.142 1.872 0.306 0.413 2.287 0.482
C 1.240 -0.315 1.457 3.116 1.771 5.919
B 2.784 -1.070 1.306 -5.914 -1.128 -5.070
O 2.800 -1.987 0.178 25.759 2.669 18.527
O 3.766 -0.712 2.033 5.853 -1.721 0.542
H -0.381 1.604 -1.757 0.379 2.837 -0.242
H -0.268 -0.005 -2.767 -1.659 2.292 2.340
H -2.424 -0.504 -1.638 -1.561 -9.393 -0.825
H -2.643 0.971 -2.251 -4.292 6.316 -7.442
H -2.463 1.915 0.073 1.089 2.049 0.581
H -3.464 0.763 -0.031 -16.779 -2.344 0.075
H -2.190 -0.835 0.954 -0.012 2.621 -0.267
H 1.550 0.458 2.680 -1.096 -2.107 -3.432
H 0.500 -1.087 1.843 0.560 1.314 -1.146
H 2.195 -2.021 -0.222 -24.515 -1.221 -15.713
H 4.624 -1.268 1.715 -2.806 2.004 1.234

Bond to hydrogen, length, relaxed length, force on H away from its neighbour:
C3–H13 1.018 1.089 2.810
C3–H14 1.332 1.089 -3.564
C4–H15 0.916 1.094 9.496
C4–H16 0.903 1.091 10.603
C5–H17 1.028 1.088 2.220
C5–H18 0.849 1.092 16.886
O6–H19 1.017 0.960 -2.574
C9–H20 1.480 1.086 -4.167
C9–H21 1.137 1.093 -1.646
O11–H22 0.726 0.966 29.141
O12–H23 1.071 0.960 -3.656

## C[Si](C)(C)C[C@H](N)S(C)(=O)=O

Energy above the relaxed shape: 0.213 eV

28
positions, forces
C -2.494 -0.459 0.184 0.046 -0.083 -0.020
Si -1.042 0.024 1.254 -0.178 0.549 -0.067
C -1.471 1.637 2.167 1.364 -3.720 3.434
C -0.616 -1.349 2.441 -0.050 0.146 0.112
C 0.426 0.453 0.138 0.047 -0.066 -0.008
C 0.601 -0.487 -1.039 0.001 0.009 0.006
N 0.701 -1.863 -0.615 0.016 -0.020 0.014
S 2.088 -0.098 -2.005 -0.012 0.003 -0.032
C 1.846 1.536 -2.636 0.013 0.012 0.024
O 2.100 -1.000 -3.126 0.006 0.002 0.003
O 3.210 -0.073 -1.106 0.005 -0.004 0.003
H -2.760 0.338 -0.512 0.004 0.014 -0.007
H -3.373 -0.668 0.795 -0.013 -0.002 0.012
H -2.266 -1.357 -0.392 -0.022 0.003 0.001
H -1.738 2.390 1.560 -0.957 2.713 -2.043
H -0.590 1.906 2.808 -0.633 0.057 -0.662
H -2.271 1.393 2.913 0.396 0.378 -0.713
H 0.292 -1.120 3.001 0.012 -0.004 0.010
H -0.463 -2.286 1.909 -0.009 0.016 -0.040
H -1.421 -1.491 3.165 0.008 -0.016 0.000
H 1.349 0.458 0.728 -0.013 0.004 -0.006
H 0.282 1.475 -0.221 -0.009 0.008 -0.001
H -0.223 -0.395 -1.750 0.005 0.000 0.001
H 0.865 -2.467 -1.412 0.000 0.012 0.011
H 1.490 -1.970 0.014 -0.013 0.002 -0.017
H 0.920 1.566 -3.204 -0.009 -0.001 -0.002
H 1.841 2.248 -1.816 -0.001 -0.008 -0.012
H 2.693 1.722 -3.293 -0.002 -0.002 0.000

Bond to hydrogen, length, relaxed length, force on H away from its neighbour:
C1–H12 1.091 1.091 0.014
C1–H13 1.091 1.091 0.018
C1–H14 1.091 1.091 -0.008
C3–H15 1.003 1.091 3.527
C3–H16 1.122 1.092 -0.861
C3–H17 1.121 1.091 -0.840
C4–H18 1.091 1.091 0.014
C4–H19 1.088 1.088 0.005
C4–H20 1.092 1.092 -0.004
C5–H21 1.095 1.095 -0.014
C5–H22 1.093 1.093 0.009
C6–H23 1.092 1.092 -0.004
N7–H24 1.013 1.013 -0.016
N7–H25 1.015 1.015 -0.021
C9–H26 1.087 1.087 0.009
C9–H27 1.086 1.086 -0.014
C9–H28 1.088 1.088 -0.002

## CC/N=C/C=C\c1cccs1

Energy above the relaxed shape: 1.265 eV

22
positions, forces
C 3.909 -0.370 -0.467 2.511 0.678 -0.674
C 2.757 -0.652 0.409 0.390 -1.188 1.450
N 1.753 -1.440 -0.281 -1.420 1.614 0.420
C 0.591 -0.850 -0.262 1.415 1.141 -0.619
C -0.458 -1.351 -1.072 -3.395 0.915 -0.011
C -1.765 -0.841 -1.128 1.274 -0.540 1.093
C -2.387 0.227 -0.275 2.172 -1.523 -0.601
C -2.004 0.541 1.006 -2.095 2.224 0.344
C -2.836 1.734 1.507 2.959 -4.365 -2.019
C -3.635 2.067 0.517 -4.444 4.611 -0.048
S -3.594 1.268 -0.945 0.626 -1.068 -0.081
H 3.713 0.276 -1.304 -0.788 0.433 -0.346
H 4.253 -1.283 -0.958 0.245 -0.050 0.383
H 4.787 0.182 0.017 -1.186 -1.147 -0.158
H 2.433 0.240 0.927 -0.705 0.491 -0.236
H 3.065 -1.302 1.237 0.381 0.020 -0.084
H 0.449 0.200 0.119 0.238 -1.091 0.126
H -0.188 -2.154 -1.715 -0.059 -0.640 -0.346
H -2.490 -1.389 -1.708 0.120 0.052 -0.567
H -1.294 -0.003 1.607 0.003 -0.040 -0.100
H -2.708 2.094 2.456 -0.115 1.099 1.965
H -4.460 2.905 0.556 1.873 -1.630 0.108

Bond to hydrogen, length, relaxed length, force on H away from its neighbour:
C1–H12 1.075 1.090 0.673
C1–H13 1.092 1.089 -0.053
C1–H14 1.144 1.089 -1.530
C2–H15 1.081 1.097 0.503
C2–H16 1.097 1.092 0.032
C4–H17 1.126 1.093 -1.005
C5–H18 1.064 1.081 0.677
C6–H19 1.078 1.083 0.198
C8–H20 1.078 1.078 -0.034
C9–H21 1.023 1.079 2.195
C10–H22 1.177 1.077 -2.471